## Reaction enthalpies from bond strengths, computed (gas phase, 298.15 K, bond dissociation enthalpies in kJ/mol, from a machine-learned potential, ±2 kJ/mol)

CCCCc1cccc(CO)c1 + ammonia (N) -> NCCCCc1cccc(CO)c1 + hydrogen ([H][H]); broken C-H in CCCCc1cccc(CO)c1 424.2, N-H in ammonia (N) 448.6; formed C-N in NCCCCc1cccc(CO)c1 356.6, H-H in hydrogen ([H][H]) 435.4; ΔH 872.8 - 792.0 = 80.8 kJ/mol